# Computed geometry (gas phase, Å, at the energy minimum)

18
C5H11NO
O -1.7288 -1.1265 -1.1383
H 3.1467 0.8350 1.9738
H -0.4128 0.4679 -1.2160
C -2.8027 -0.4038 -1.6898
C 2.4011 1.5475 1.6041
C -0.8034 -0.2675 -0.5054
C 0.3143 -1.1252 0.0382
N 1.3172 0.9120 0.8813
H 0.7743 -1.6878 -0.7779
H -3.3388 0.1587 -0.9190
H 1.9894 2.1013 2.4463
H -2.4557 0.2988 -2.4539
H 2.8903 2.2681 0.9506
H -1.2875 0.2899 0.3029
H 2.2039 -0.9266 1.1736
H -3.4801 -1.1210 -2.1447
C 1.3707 -0.3481 0.7539
H -0.0981 -1.8729 0.7203
SMILES: C/N=C/CCOC